Enthalpies of homolysis of CC=NCC=O, calculated (isolated molecules, 298.15 K, ±0.4 kcal/mol)

bond,radicals formed,enthalpy of homolysis (kcal/mol)
C-H,C[C]=NCC=O + [H] (hydrogen atom),97.4
C-C,[CH3] (methyl radical) + [CH]=NCC=O,92.0
C-H,[CH2]C=NCC=O + [H] (hydrogen atom),91.1
C-H,CC=NC[C]=O + [H] (hydrogen atom),90.1
C-H,CC=N[CH]C=O + [H] (hydrogen atom),80.4
C-C,[CH2]N=CC + [CH]=O (formyl radical),70.9
C-N,CC=[N] + [CH2]C=O,67.0